Conformers (calculated, gas phase, atoms numbered as in the SMILES, hydrogens last, from a machine-learned potential, ±0.4 kJ/mol)

C[C@@]1(SC(N)=O)N[C@@H](S[C@H]2CCC[C@@H]2C#N)[C@]1(S)Cl

| conformer | shape | relative energy (kJ/mol) |
| --- | --- | --- |
| 1 | C1-C2-S3-C4 168°; C2-S3-C4-N5 158°; S3-C4-N5-H23 -180°; N7-C8-S9-C10 -180°; C8-S9-C10-C11 69°; hydrogen bond N7-H···O6 2.26 Å | 0.00 |
| 2 | C1-C2-S3-C4 169°; C2-S3-C4-N5 155°; S3-C4-N5-H23 -21°; N7-C8-S9-C10 -173°; C8-S9-C10-C11 78° | 1.18 |
| 3 | C1-C2-S3-C4 -67°; C2-S3-C4-N5 -173°; S3-C4-N5-H23 173°; N7-C8-S9-C10 -97°; C8-S9-C10-C11 -64° | 5.00 |
| 4 | C1-C2-S3-C4 71°; C2-S3-C4-N5 166°; S3-C4-N5-H23 -176°; N7-C8-S9-C10 -101°; C8-S9-C10-C11 -71° | 8.21 |
| 5 | C1-C2-S3-C4 164°; C2-S3-C4-N5 157°; S3-C4-N5-H23 -21°; N7-C8-S9-C10 -55°; C8-S9-C10-C11 169°; hydrogen bond N7-H···O6 1.99 Å | 10.91 |

C[C@@]1(SC(N)=O)N[C@H](S[C@@H]2CCC[C@@H]2C#N)[C@@]1(S)Cl

| conformer | shape | relative energy (kJ/mol) |
| --- | --- | --- |
| 1 | C1-C2-S3-C4 75°; C2-S3-C4-N5 178°; S3-C4-N5-H23 -12°; N7-C8-S9-C10 -21°; C8-S9-C10-C11 -161° | 0.00 |
| 2 | C1-C2-S3-C4 -64°; C2-S3-C4-N5 165°; S3-C4-N5-H23 -18°; N7-C8-S9-C10 139°; C8-S9-C10-C11 60° | 6.03 |
| 3 | C1-C2-S3-C4 70°; C2-S3-C4-N5 -177°; S3-C4-N5-H23 -4°; N7-C8-S9-C10 -28°; C8-S9-C10-C11 -154° | 7.47 |
| 4 | C1-C2-S3-C4 -66°; C2-S3-C4-N5 167°; S3-C4-N5-H23 172°; N7-C8-S9-C10 -180°; C8-S9-C10-C11 -71° | 12.87 |

C[C@@]1(SC2CC2)C[C@@H](/C(Br)=C/[C@@H]2C[C@@H]2OC(F)(F)F)CN1

| conformer | shape | relative energy (kJ/mol) |
| --- | --- | --- |
| 1 | C1-C2-S3-C4 59°; C2-S3-C4-C5 84°; C7-C8-C9-Br10 62°; C9-C11-C12-C13 -143°; C13-C14-O15-C16 87° | 0.00 |
| 2 | C1-C2-S3-C4 61°; C2-S3-C4-C5 83°; C7-C8-C9-Br10 -67°; C9-C11-C12-C13 -147°; C13-C14-O15-C16 -164° | 5.45 |
| 3 | C1-C2-S3-C4 56°; C2-S3-C4-C5 152°; C7-C8-C9-Br10 -63°; C9-C11-C12-C13 -152°; C13-C14-O15-C16 -165° | 5.46 |
| 4 | C1-C2-S3-C4 -179°; C2-S3-C4-C5 -159°; C7-C8-C9-Br10 177°; C9-C11-C12-C13 -146°; C13-C14-O15-C16 -164° | 6.21 |
| 5 | C1-C2-S3-C4 -178°; C2-S3-C4-C5 -160°; C7-C8-C9-Br10 -63°; C9-C11-C12-C13 -145°; C13-C14-O15-C16 85° | 6.54 |

C[C@@]1(SC2CC2)C[C@@H](/C(Br)=C/[C@H]2C[C@H]2OC(F)(F)F)CN1

| conformer | shape | relative energy (kJ/mol) |
| --- | --- | --- |
| 1 | C1-C2-S3-C4 -67°; C2-S3-C4-C5 89°; C7-C8-C9-Br10 64°; C9-C11-C12-C13 145°; C13-C14-O15-C16 164° | 0.00 |
| 2 | C1-C2-S3-C4 -69°; C2-S3-C4-C5 158°; C7-C8-C9-Br10 62°; C9-C11-C12-C13 137°; C13-C14-O15-C16 -83° | 0.86 |
| 3 | C1-C2-S3-C4 64°; C2-S3-C4-C5 -153°; C7-C8-C9-Br10 63°; C9-C11-C12-C13 149°; C13-C14-O15-C16 165° | 2.73 |
| 4 | C1-C2-S3-C4 73°; C2-S3-C4-C5 157°; C7-C8-C9-Br10 64°; C9-C11-C12-C13 150°; C13-C14-O15-C16 164° | 5.70 |
| 5 | C1-C2-S3-C4 172°; C2-S3-C4-C5 144°; C7-C8-C9-Br10 -63°; C9-C11-C12-C13 142°; C13-C14-O15-C16 165° | 12.67 |

C[C@@]1(SC2CC2)C[C@@H](/C(Br)=C\[C@@H]2C[C@H]2OC(F)(F)F)CN1

| conformer | shape | relative energy (kJ/mol) |
| --- | --- | --- |
| 1 | C1-C2-S3-C4 -58°; C2-S3-C4-C5 -141°; C7-C8-C9-Br10 64°; C9-C11-C12-C13 144°; C13-C14-O15-C16 151° | 0.00 |
| 2 | C1-C2-S3-C4 -175°; C2-S3-C4-C5 -161°; C7-C8-C9-Br10 63°; C9-C11-C12-C13 134°; C13-C14-O15-C16 -83° | 2.32 |
| 3 | C1-C2-S3-C4 -44°; C2-S3-C4-C5 -137°; C7-C8-C9-Br10 62°; C9-C11-C12-C13 -168°; C13-C14-O15-C16 153° | 3.64 |
| 4 | C1-C2-S3-C4 75°; C2-S3-C4-C5 -150°; C7-C8-C9-Br10 59°; C9-C11-C12-C13 -53°; C13-C14-O15-C16 156° | 4.35 |
| 5 | C1-C2-S3-C4 163°; C2-S3-C4-C5 -153°; C7-C8-C9-Br10 64°; C9-C11-C12-C13 131°; C13-C14-O15-C16 -85° | 4.76 |

C[C@@]1(S[C@H]2CCCOC2)CCCNC1

| conformer | shape | relative energy (kJ/mol) |
| --- | --- | --- |
| 1 | C1-C2-S3-C4 57°; C2-S3-C4-C5 135°; C1 on C2 axial; S3 on C2 equatorial; S3 on C4 equatorial | 0.00 |
| 2 | C1-C2-S3-C4 -36°; C2-S3-C4-C5 167°; C1 on C2 axial; S3 on C2 equatorial; S3 on C4 equatorial | 1.77 |
| 3 | C1-C2-S3-C4 91°; C2-S3-C4-C5 167°; C1 on C2 axial; S3 on C2 equatorial; S3 on C4 equatorial | 4.15 |
| 4 | C1-C2-S3-C4 38°; C2-S3-C4-C5 71°; C1 on C2 axial; S3 on C2 equatorial; S3 on C4 equatorial | 6.47 |
| 5 | C1-C2-S3-C4 -48°; C2-S3-C4-C5 -48°; C1 on C2 axial; S3 on C2 equatorial; S3 on C4 equatorial | 12.68 |